## Electron affinities of radicals, calculated (isolated molecules, 298.15 K, machine-learned potential, ±2 kJ/mol)

radical: anion; electron affinity (kJ/mol)
- C=CC1[CH]C(=O)N(c2ccccc2)C1: C=CC1[CH-]C(=O)N(c2ccccc2)C1; 191.3
- C=CN1C[C](C#N)CC1=O: C=CN1C[C-](C#N)CC1=O; 180.3
- C=CN1CC(C#N)[CH]C1=O: C=CN1CC(C#N)[CH-]C1=O; 235.7